## Enthalpies of isomers (calculated, gas phase, 298.15 K)

### C9H15NO (±0.9 kJ/mol)

isomer: ΔH relative to the lowest isomer listed (kJ/mol)
- C=C/C=C/O[C@@H](C=C)N(C)C: 0
- C=C/C=C\O[C@@H](C=C)N(C)C: 0

### C15H24Br2N2OSSi (±1.3 kJ/mol)

- C[Si](C)(C)c1ccnc(S[C@@](O)(CN)[C@@H]2CC[C@H](Br)[C@@H]2Br)c1: 30
- C[Si](C)(C)c1ccnc(S[C@@](O)(CN)[C@H]2CC[C@H](Br)[C@@H]2Br)c1: 8
- C[Si](C)(C)c1ccnc(S[C@@](O)(CN)[C@@H]2CC[C@H](Br)[C@H]2Br)c1: 1
- C[Si](C)(C)c1ccnc(S[C@@](O)(CN)[C@H]2CC[C@@H](Br)[C@@H]2Br)c1: 0

### C12H15O3P (±3 kJ/mol)

- CP(C)CC(=O)C(=O)COc1ccccc1: 87
- CP(C)/C=C/C(=O)OCOc1ccccc1: 70
- CP(C)C(=O)CCC(=O)Oc1ccccc1: 0

### C13H22N2O (±3 kJ/mol)

- C[C@@H]1[C@@H]2[C@@H](C[C@@H]2N)C[C@H]1C(=O)C[C@H]1C[C@@H]1N: 139
- C1C[C@@H]2NCN[C@H]3[C@@H](CC4CC4)CO[C@@]23C1: 115
- C[C@@H]1C[C@@H](C#N)C[C@@H]2[N@@](C(C)(C)C)[C@]12CO: 90
- c1nnc(CCCC2CCCCCCC2)o1: 69
- O=C(N[C@@H]1CCCNC1)[C@@H]1C[C@@H]2CCC[C@@H]21: 5
- CN[C@@H]1C[C@@H](C#N)C[C@@]2(CO)CCCC[C@H]12: 0

### C9H17NO2S (±2 kJ/mol)

- CS(=O)(=O)C1CCN(C2CC2)CC1: 153
- C=C[C@@H]1CNCCC[C@@H]1S(C)(=O)=O: 150
- C[C@@H]1CCN[C@@H]2[C@H]1C[C@H]2S(C)(=O)=O: 123
- CS(=O)(=O)N1CCC(C2CC2)CC1: 123
- NC[C@@H]1SCC[C@H]2[C@H]1CCO[C@@H]2O: 30
- CC(=O)N[C@H]1CC[C@H]([S@@](C)=O)CC1: 24
- CCO[C@@H]1CCC[C@H]1SCC(N)=O: 9
- CO[C@@H]1CC[C@@H](C(N)=O)[C@H](SC)C1: 0

### C7H9ClO4 (±0.9 kJ/mol)

- COC(=O)[C@@H]1C(=O)OC[C@@H]1CCl: 5
- COC(=O)[C@@H]1C(=O)OC[C@H]1CCl: 0

### C6H3NO3 (±1.9 kJ/mol)

- C#Cc1cc(C(=O)O)no1: 229
- C#Cc1coc(C(=O)O)n1: 134
- C#Cc1nc(C(=O)O)co1: 126
- N#Cc1cocc1C(=O)O: 0

### C6H12N2O2 (±0.8 kJ/mol)

- CC(C)(C)[C@@H]1N[C@@H]1[N+](=O)[O-]: 26
- CC(C)(C)[C@@H]1N[C@H]1[N+](=O)[O-]: 0